Computed positions (nm), displacements from the relaxed shape (nm), forces (kJ/mol/nm, ±9) and work on the way back, half of force times distance (kJ/mol), a distorted molecule. Atoms in the order of the SMILES, hydrogens last

**C#CC(=O)CC(=O)OC**

atom  x (nm)   y (nm)   z (nm)   dx (nm)  dy (nm)  dz (nm)  Fx (kJ/mol/nm)  Fy (kJ/mol/nm)  Fz (kJ/mol/nm)  work (kJ/mol)
C1    -0.2858  0.1272   0.2511   -0.0023  -0.0073  0.0055   834             -335            -1514           3.9
C2    -0.2209  0.0852   0.1561   -0.0022  -0.0036  0.0014   673             933             640             2.0
C3    -0.1295  0.0428   0.0448   0.0074   0.0068   -0.0017  -5529           -2886           17              30.3
O4    -0.1872  -0.0401  -0.0302  -0.0053  -0.0011  0.0066   2262            1842            775             4.4
C5    0.0066   0.0876   0.0448   -0.0005  0.0046   -0.0022  2024            -777            -15             2.3
C6    0.0836   0.0216   -0.0721  0.0010   -0.0020  -0.0031  -1294           -2166           4681            5.7
O7    0.0960   0.0753   -0.1724  -0.0070  -0.0047  0.0008   992             2134            -4594           10.3
O8    0.1215   -0.1064  -0.0436  -0.0011  -0.0055  -0.0026  -23             915             250             2.8
C9    0.1854   -0.1729  -0.1528  -0.0002  -0.0045  -0.0022  -354            6919            -2342           13.0
H10   -0.3472  0.1755   0.3222   -0.0047  0.0018   -0.0026  -163            -123            277             0.1
H11   0.0462   0.0555   0.1426   -0.0061  0.0010   0.0005   79              315             -310            0.2
H12   0.0080   0.1955   0.0367   -0.0003  0.0039   -0.0025  252             178             -27             -0.3
H13   0.2053   -0.2605  -0.1237  -0.0051  0.0067   -0.0103  1602            -6455           2391            38.0
H14   0.1163   -0.1784  -0.2348  -0.0005  -0.0034  -0.0003  -117            173             -513            0.2
H15   0.2800   -0.1174  -0.1833  0.0051   -0.0023  -0.0018  -1240           -667            285             2.7

Sum of the work: 115.5 kJ/mol. Energy above the relaxed shape: 107.4 kJ/mol